Relaxed molecules, calculated positions (Å). Atoms in no particular order

H1: at (-1.154, 1.688, -1.737)
O2: at (0.133, -3.061, -0.074)
H3: at (1.190, -1.704, -1.087)
H4: at (-0.480, 2.598, 1.138)
H5: at (-0.528, -1.672, -1.468)
C6: at (0.195, -1.766, -0.649)
H7: at (-1.517, 0.473, 1.430)
C8: at (0.564, 2.325, 0.977)
H9: at (0.577, -0.878, 1.241)
H10: at (-0.789, -3.247, 0.117)
H11: at (3.056, 1.661, -0.902)
C12: at (2.580, 0.717, -0.630)
C13: at (-0.090, 1.504, -1.892)
H14: at (0.985, 2.017, 1.936)
C15: at (-0.007, -0.622, 0.346)
H16: at (-1.510, -1.942, 2.282)
Si17: at (0.759, 0.982, -0.310)
H18: at (-3.088, -1.187, 1.946)
H19: at (0.351, 2.426, -2.275)
C20: at (-2.149, -1.519, 1.508)
H21: at (1.091, 3.228, 0.661)
H22: at (3.086, 0.335, 0.259)
H23: at (2.758, 0.013, -1.443)
H24: at (0.009, 0.742, -2.668)
F25: at (-2.481, -2.566, 0.635)
C26: at (-1.465, -0.395, 0.765)
H27: at (-2.078, -0.149, -0.107)

SMILES: C[Si](C)(C)[C@H](CO)CCF


H1: at (-1.949, 0.500, -1.203)
C2: at (2.054, -0.558, -2.089)
H3: at (-1.474, -1.750, 0.373)
N4: at (1.712, -2.570, -3.681)
H5: at (-2.482, 2.894, -0.878)
C6: at (1.466, -0.500, -0.885)
H7: at (0.446, -2.407, -0.952)
C8: at (1.869, -1.669, -2.969)
N9: at (-1.583, 3.052, 0.965)
H10: at (-0.636, 2.966, 2.784)
C11: at (0.574, -1.747, 1.167)
H12: at (2.691, 0.239, -2.441)
H13: at (1.643, 0.379, -0.277)
C14: at (-0.568, 1.046, 1.821)
H15: at (-0.031, 0.574, 2.632)
C16: at (-1.937, 2.350, -0.118)
C17: at (-0.912, 2.392, 1.909)
H18: at (0.486, -2.761, 1.522)
C19: at (-0.933, 0.325, 0.691)
C20: at (0.591, -1.534, -0.331)
H21: at (1.226, -1.112, 1.748)
C22: at (-1.641, 1.007, -0.298)
C23: at (-0.609, -1.116, 0.514)

SMILES: N#C/C=C\[C@H]1C[C@H]1c1ccncc1


C1: at (-0.836, -2.548, -2.323)
C2: at (1.008, 2.371, 1.927)
H3: at (1.033, 1.088, 0.281)
H4: at (0.182, -0.502, -0.817)
C5: at (-0.726, -0.919, -0.400)
C6: at (-1.326, -1.928, -1.044)
C7: at (-0.700, 0.649, 1.537)
H8: at (-2.237, -2.358, -0.644)
C9: at (0.504, 1.368, 1.187)
N10: at (1.360, -1.418, -3.186)
H11: at (-1.194, 0.965, 2.448)
O12: at (2.737, 3.969, 2.143)
H13: at (2.690, 2.693, 0.583)
H14: at (-2.157, -0.814, 1.213)
H15: at (-1.600, -2.468, -3.099)
C16: at (-1.247, -0.365, 0.832)
H17: at (-0.651, -3.614, -2.179)
C18: at (2.233, 3.059, 1.520)
H19: at (0.534, 2.703, 2.843)
C20: at (0.392, -1.930, -2.821)

SMILES: N#CC/C=C/C=C\C=C\C=O